Calculated reaction enthalpies from bond strengths (gas phase, 298.15 K, bond dissociation enthalpies in kJ/mol, machine-learned potential, ±1.9 kJ/mol)

O=C(CCl)NCCO + hydrogen bromide, Br → O=C(CBr)NCCO + hydrogen chloride, Cl: ΔH -8.2 kJ/mol
  broken: C-Cl in O=C(CCl)NCCO 335.2, Br-H in hydrogen bromide, Br 364.7
  formed: C-Br in O=C(CBr)NCCO 277.0, Cl-H in hydrogen chloride, Cl 431.1

O=C(CCl)NCF + methane, C → CN(CF)C(=O)CCl + hydrogen, [H][H]: ΔH 84.7 kJ/mol
  broken: N-H in O=C(CCl)NCF 468.2, C-H in methane, C 438.0
  formed: N-C in CN(CF)C(=O)CCl 386.1, H-H in hydrogen, [H][H] 435.4

O=C(CCl)NCO + ammonia, N → NCl + CC(=O)NCO: ΔH 113.6 kJ/mol
  broken: Cl-C in O=C(CCl)NCO 333.0, N-H in ammonia, N 448.6
  formed: Cl-N in NCl 256.4, C-H in CC(=O)NCO 411.6

O=C(CCl)NCS + methane, C → CCC(=O)NCS + hydrogen chloride, Cl: ΔH -20.8 kJ/mol
  broken: C-Cl in O=C(CCl)NCS 333.3, C-H in methane, C 438.0
  formed: C-C in CCC(=O)NCS 361.0, Cl-H in hydrogen chloride, Cl 431.1